# Geometry and vibrations (calculated, gas phase, Å, at the energy minimum)

## Cn1cc(C(=O)[C@@]23CC[C@@H](C(F)(F)F)[C@@H]2C[C@H]3CCO)cn1, C15H19F3N2O2

Vibrational wavenumbers, cm⁻¹: 24, 29, 41, 51, 55, 65, 72, 90, 116, 130, 152, 157, 199, 210, 235, 251, 257, 276, 285, 289, 337, 362, 389, 405, 423, 442, 497, 539, 562, 591, 616, 620, 644, 666, 702, 735, 762, 787, 819, 824, 852, 855, 868, 880, 888, 938, 947, 953, 975, 998, 1001, 1022, 1028, 1052, 1077, 1082, 1085, 1104, 1116, 1122, 1141, 1157, 1170, 1180, 1186, 1211, 1220, 1224, 1230, 1238, 1250, 1269, 1271, 1288, 1310, 1311, 1320, 1323, 1333, 1349, 1359, 1364, 1395, 1406, 1431, 1431, 1458, 1462, 1480, 1488, 1490, 1494, 1498, 1507, 1526, 1544, 1587, 1713, 2997, 3020, 3030, 3047, 3056, 3061, 3067, 3067, 3079, 3083, 3107, 3120, 3125, 3142, 3149, 3168, 3255, 3273, 3857
Zero-point energy: 9.042 eV
Entropy at 298.15 K (vibrations below 60 cm^-1 counted as 60): 634.8 J/(mol K)
Rotational constants (GHz): 0.344, 0.204, 0.148

41
Cn1cc(C(=O)[C@@]23CC[C@@H](C(F)(F)F)[C@@H]2C[C@H]3CCO)cn1
H 1.406 5.568 -1.973
C -0.295 -0.596 -0.256
H -1.819 -3.548 -0.835
H -1.268 -0.419 1.724
H -0.947 2.291 0.524
O 0.651 -1.791 3.884
F -0.684 -1.668 -3.237
H 0.570 -2.797 1.549
C -1.646 -0.173 -0.860
C -0.296 -2.319 1.101
H -2.928 -1.649 0.064
C -1.193 -2.765 -2.658
H 2.643 2.293 -1.852
C 0.679 -0.398 3.595
C -0.071 2.530 -0.054
C 1.770 2.511 -1.263
C -1.460 -2.579 -1.185
H 2.260 5.581 -0.419
F -2.314 -3.073 -3.330
H 1.513 0.083 4.113
C -0.325 -0.784 1.305
F -0.326 -3.761 -2.876
H 0.717 -2.495 -0.876
H -2.141 0.602 -0.276
H -3.278 -1.424 -1.643
C 0.828 1.659 -0.708
H 0.916 0.869 1.923
C 0.875 0.192 -0.798
H -1.191 -2.836 1.447
H -1.496 0.218 -1.866
N 1.410 3.761 -0.938
C 0.833 -0.205 2.102
H 0.600 -1.900 4.834
C -2.474 -1.461 -0.910
O 1.840 -0.361 -1.296
H 2.984 4.764 -1.822
C -0.208 -2.141 -0.430
H -0.249 0.078 3.931
N 0.285 3.801 -0.192
C 2.054 4.998 -1.312
H 1.772 -0.658 1.773

## Cn1cc(C(=O)[C@@]23CC[C@@H](C(F)(F)F)[C@H]2C[C@@H]3CCO)cn1, C15H19F3N2O2

Vibrational wavenumbers, cm⁻¹: 24, 34, 53, 67, 68, 77, 89, 108, 120, 123, 147, 166, 194, 218, 235, 260, 270, 271, 302, 327, 352, 369, 381, 401, 460, 480, 489, 524, 548, 573, 594, 619, 647, 667, 673, 712, 737, 755, 798, 821, 852, 864, 875, 895, 906, 920, 932, 947, 974, 980, 1000, 1003, 1041, 1048, 1062, 1081, 1087, 1111, 1114, 1134, 1157, 1161, 1178, 1193, 1203, 1206, 1211, 1219, 1229, 1235, 1256, 1260, 1277, 1302, 1308, 1320, 1326, 1331, 1336, 1344, 1357, 1393, 1413, 1421, 1433, 1459, 1462, 1470, 1484, 1488, 1495, 1497, 1499, 1508, 1526, 1545, 1588, 1720, 3003, 3006, 3029, 3048, 3052, 3065, 3073, 3076, 3078, 3080, 3081, 3122, 3135, 3146, 3165, 3168, 3247, 3271, 3848
Zero-point energy: 9.056 eV
Entropy at 298.15 K (vibrations below 60 cm^-1 counted as 60): 625.2 J/(mol K)
Rotational constants (GHz): 0.374, 0.220, 0.163

41
Cn1cc(C(=O)[C@@]23CC[C@@H](C(F)(F)F)[C@H]2C[C@@H]3CCO)cn1
H -1.166 -1.285 -3.203
C 2.050 0.731 -0.432
H -0.768 -0.131 -4.488
H 3.052 2.514 0.226
F 2.262 0.934 2.904
C -2.280 -0.628 0.237
C -0.751 -0.293 -3.407
N -2.992 -1.760 1.884
H 3.132 -0.698 -1.795
H 2.582 -1.413 -0.251
C -1.676 -1.632 2.106
H 1.280 -0.865 -3.559
C 2.381 -0.662 -1.008
C 3.061 1.367 1.932
H 0.376 -1.644 -1.340
H -1.191 -2.055 2.968
H 1.046 0.798 -3.056
F 3.709 2.438 2.443
H 2.045 1.360 -1.328
H 0.964 3.479 0.723
C -1.159 -0.893 1.054
O 1.106 -1.047 1.604
H 0.607 2.190 1.858
C 0.678 -0.221 -2.913
C 0.944 2.398 0.843
H -1.062 1.739 0.225
C 2.371 1.773 0.642
H -2.393 0.728 -3.153
H -2.308 -0.090 -0.696
C -3.973 -2.420 2.712
C 0.596 0.346 -0.301
F 3.988 0.427 1.716
H -3.461 -2.895 3.543
H -0.047 2.236 -1.127
C -0.047 1.724 -0.166
C 0.880 -0.685 -1.480
H -4.689 -1.694 3.089
C 0.261 -0.555 0.878
N -3.389 -1.157 0.741
O -1.522 0.711 -2.752
H -4.497 -3.170 2.127

## Cn1cc(C(=O)[C@@]23CC[C@@H](C(F)(F)F)[C@H]2C[C@H]3CCO)cn1, C15H19F3N2O2

Vibrational wavenumbers, cm⁻¹: 26, 34, 38, 51, 65, 72, 88, 92, 120, 137, 154, 169, 178, 222, 234, 258, 262, 275, 287, 303, 350, 371, 386, 431, 454, 472, 509, 526, 542, 591, 597, 632, 635, 666, 672, 705, 712, 761, 788, 833, 853, 865, 872, 881, 894, 905, 918, 944, 960, 992, 998, 1013, 1038, 1057, 1074, 1082, 1094, 1101, 1111, 1135, 1142, 1157, 1163, 1186, 1200, 1206, 1215, 1217, 1224, 1230, 1238, 1277, 1287, 1304, 1306, 1327, 1332, 1338, 1353, 1361, 1381, 1395, 1412, 1418, 1422, 1430, 1462, 1479, 1483, 1489, 1494, 1498, 1501, 1507, 1516, 1544, 1585, 1716, 2988, 3015, 3029, 3056, 3062, 3067, 3074, 3077, 3083, 3089, 3100, 3121, 3132, 3149, 3160, 3167, 3250, 3272, 3841
Zero-point energy: 9.052 eV
Entropy at 298.15 K (vibrations below 60 cm^-1 counted as 60): 628.9 J/(mol K)
Rotational constants (GHz): 0.322, 0.227, 0.158

41
Cn1cc(C(=O)[C@@]23CC[C@@H](C(F)(F)F)[C@H]2C[C@H]3CCO)cn1
N -1.980 -1.935 2.499
F 1.414 -1.202 -4.679
H 0.269 2.215 -1.414
F 0.625 0.716 -4.090
C -4.294 -2.395 1.989
H -3.350 -1.106 -0.335
C 1.249 1.964 -1.019
H 2.587 -2.474 -1.757
C 0.935 -0.036 -0.226
H 2.130 1.417 0.909
H 1.633 3.124 3.256
C 0.858 -0.525 -3.651
C -2.657 -1.256 0.475
H -4.179 -3.427 2.307
O 1.711 3.541 2.396
C 1.629 -1.391 -0.085
N -3.003 -1.861 1.620
C 1.146 1.392 0.440
C 0.458 3.425 1.735
C 1.817 -0.527 -2.476
H 1.099 -2.149 0.486
C 1.717 0.541 -1.387
C 1.734 -1.820 -1.588
F -0.320 -1.106 -3.431
H 1.955 2.774 -1.185
H 0.037 1.395 2.289
H 0.839 -2.380 -1.856
H -4.947 -2.347 1.124
H -0.006 -1.296 2.372
C -1.318 -0.914 0.583
C -0.562 -0.182 -0.446
H -0.339 3.859 2.344
C 0.114 1.989 1.373
H -4.718 -1.812 2.802
H 2.620 -1.259 0.351
C -0.957 -1.368 1.872
O -1.152 0.334 -1.378
H -0.875 1.983 0.906
H 2.793 -0.459 -2.956
H 2.742 0.534 -0.999
H 0.549 4.026 0.831

## O=NO/C=C\CCl, C3H4ClNO2

Vibrational wavenumbers, cm⁻¹: 38, 85, 147, 166, 258, 323, 466, 502, 682, 738, 774, 807, 943, 949, 1031, 1131, 1223, 1268, 1298, 1416, 1497, 1706, 1766, 3102, 3170, 3199, 3217
Zero-point energy: 1.978 eV
Entropy at 298.15 K (vibrations below 60 cm^-1 counted as 60): 370.0 J/(mol K)
Rotational constants (GHz): 6.541, 0.798, 0.747

11
O=NO/C=C\CCl
N -1.029 1.006 -2.351
H 0.370 1.867 -0.681
O -0.625 0.138 -1.239
H 1.263 0.917 1.375
H -0.212 -1.634 0.420
O -1.711 0.425 -3.087
C 0.651 0.299 0.735
C 0.379 -1.099 1.155
H 1.295 -1.644 1.358
Cl -0.552 -1.124 2.692
C 0.171 0.849 -0.377

## CO[C@@H]1CCCOC1, C6H12O2

Vibrational wavenumbers, cm⁻¹: 68, 131, 199, 236, 260, 357, 387, 448, 466, 491, 582, 822, 876, 893, 940, 972, 994, 1047, 1060, 1140, 1147, 1168, 1183, 1195, 1206, 1233, 1248, 1301, 1326, 1342, 1348, 1382, 1396, 1409, 1425, 1481, 1485, 1497, 1503, 1503, 1515, 1519, 2980, 2982, 2996, 3002, 3031, 3040, 3062, 3086, 3093, 3110, 3123, 3139
Zero-point energy: 4.887 eV
Entropy at 298.15 K (vibrations below 60 cm^-1 counted as 60): 366.7 J/(mol K)
Rotational constants (GHz): 4.231, 1.404, 1.136

20
CO[C@@H]1CCCOC1
O 1.402 -1.298 -0.270
H -2.418 0.795 1.150
C -1.464 0.960 0.647
C 0.280 0.338 -1.518
C -1.707 1.335 -0.803
H -0.282 -0.471 -2.001
H 1.297 0.671 0.334
H 1.477 -1.880 1.728
C 2.131 -1.657 0.882
H -1.137 -1.150 0.320
H 2.698 -2.550 0.634
H -0.343 -0.520 1.761
C 0.662 -0.104 -0.116
H -0.968 1.794 1.147
C -0.594 -0.291 0.725
H -2.288 0.548 -1.302
H 2.823 -0.861 1.171
H -2.253 2.272 -0.887
H 1.171 0.542 -2.106
O -0.485 1.526 -1.495